# Computed bonds broken and formed (isolated molecules, 298.15 K, bond dissociation enthalpies in kJ/mol, ±2 kJ/mol)

C#Cc1cccc(C(C)=O)c1 + ammonia (N) → acetamide (CC(N)=O) + ethynylbenzene (C#Cc1ccccc1); broken C-C in C#Cc1cccc(C(C)=O)c1 409.1, N-H in ammonia (N) 448.6; formed C-N in acetamide (CC(N)=O) 410.2, C-H in ethynylbenzene (C#Cc1ccccc1) 472.2; ΔH 857.7 - 882.4 = -24.7 kJ/mol

C#Cc1cccc(O)c1 + hydrogen bromide (Br) → C#Cc1cccc(Br)c1 + water (O); broken C-O in C#Cc1cccc(O)c1 466.7, Br-H in hydrogen bromide (Br) 364.7; formed C-Br in C#Cc1cccc(Br)c1 342.3, O-H in water (O) 496.4; ΔH 831.4 - 838.7 = -7.3 kJ/mol